# Computed electron affinities of radicals (gas phase, 298.15 K, machine-learned potential, ±0.4 kcal/mol)

{"radical": "C[C](C#N)CO", "anion": "C[C-](C#N)CO", "electron_affinity_kcal_per_mol": 38.6}
{"radical": "CC(Br)C[O]", "anion": "CC(Br)C[O-]", "electron_affinity_kcal_per_mol": 55.0}
{"radical": "CC(C#N)C[O]", "anion": "CC(C#N)C[O-]", "electron_affinity_kcal_per_mol": 58.6}
{"radical": "CC(C)CC([S])CO", "anion": "CC(C)CC([S-])CO", "electron_affinity_kcal_per_mol": 60.3}